Computed deprotonation enthalpies of C=CCC=CS (gas phase, 298.15 K, ±0.4 kcal/mol):

ion formed: atom, deprotonation enthalpy (kcal/mol)
- C=CCC=C[S-]: S, 341.4